Reaction enthalpies from bond strengths, calculated (isolated molecules, 298.15 K, bond dissociation enthalpies in kJ/mol, ±2 kJ/mol)

O=C(O)C1CN(F)CCO1 + hydrogen fluoride, F → O=C(O)F + FN1CCOCC1
Broken: C-C in O=C(O)C1CN(F)CCO1 367, F-H in hydrogen fluoride, F 570
Formed: C-F in O=C(O)F 509, C-H in FN1CCOCC1 407
ΔH = 937 - 916 = 21 kJ/mol

O=C(O)N1CCOC(Br)C1 + hydrogen bromide, Br → bromine, BrBr + O=C(O)N1CCOCC1
Broken: Br-C in O=C(O)N1CCOC(Br)C1 295, Br-H in hydrogen bromide, Br 365
Formed: Br-Br in bromine, BrBr 192, C-H in O=C(O)N1CCOCC1 407
ΔH = 660 - 599 = 61 kJ/mol